## Reaction thermochemistry, computed (isolated molecules, 298.15 K, ±3 kJ/mol)

{"reaction": "CP(C)C1CCCS1 + hydrogen peroxide, OO ⇌ CP(C)C1CCCS1=O + water, O", "type": "oxidation of the sulfur atom with hydrogen peroxide", "heat_of_reaction_kj_per_mol": -215}
{"reaction": "CP(C)C1CCCS1 + chlorine, ClCl ⇌ CP(CCl)C1CCCS1 + hydrogen chloride, Cl", "type": "chlorination of a saturated carbon", "heat_of_reaction_kj_per_mol": -115}
{"reaction": "CP(C)C1CCNC1CN1CCc2[nH]ncc21 + methane, C ⇌ CC1NCCC1P(C)C + CN1CCc2[nH]ncc21", "type": "exchange of groups with methane", "heat_of_reaction_kj_per_mol": 21}
{"reaction": "CP(C)C1CCNC1CN1CCc2[nH]ncc21 + chlorine, ClCl ⇌ CP(C)C1CCNC1CN1c2cn[nH]c2CC1Cl + hydrogen chloride, Cl", "type": "chlorination of a saturated carbon", "heat_of_reaction_kj_per_mol": -145}